Calculated conformers of C#CC[C@](N)(C#N)C[Si](C)(C)C (isolated molecules, atoms numbered as in the SMILES, hydrogens last, machine-learned potential, ±0.004 eV)

conformer	shape	relative energy (eV)
1	C2-C3-C4-N5 -58°; C3-C4-N5-H16 -55°; C3-C4-C8-Si9 -172°; C4-C8-Si9-C10 80°	0.000
2	C2-C3-C4-N5 59°; C3-C4-N5-H16 -175°; C3-C4-C8-Si9 -175°; C4-C8-Si9-C10 73°	0.008
3	C2-C3-C4-N5 61°; C3-C4-N5-H16 -177°; C3-C4-C8-Si9 -54°; C4-C8-Si9-C10 -46°	0.034
4	C2-C3-C4-N5 -180°; C3-C4-N5-H16 -180°; C3-C4-C8-Si9 -174°; C4-C8-Si9-C10 76°	0.042
5	C2-C3-C4-N5 -62°; C3-C4-N5-H16 62°; C3-C4-C8-Si9 54°; C4-C8-Si9-C10 165°	0.049